Isomers (computed, gas phase, 298.15 K, ±0.2 kcal/mol):

C4H2F3N

isomer: enthalpy above the lowest of these (kcal/mol)
N#C/C=C/C(F)(F)F: 0.0
N#C/C=C\C(F)(F)F: 2.4

C10H18O2

C=C[C@@H](CO)C[C@@H](C=C)CCO: 0.0
C=C[C@H](CCO)C[C@@H](C=C)CO: 0.7